## Cactus cut from different solids and heated, 1.5 ps at each temperature, calculated

cut from,atoms,300 K,700 K,1100 K,1600 K,2200 K
diamond,C34H40,holds its shape,holds its shape,holds its shape,holds its shape,holds its shape
potassium bromide,K15Br15,bends but holds,bends but holds,bends but holds,rearranges,loses its order and sheds a piece
silver chloride,Ag14Cl14,loses its shape without heat,loses its shape without heat,loses its shape without heat,loses its shape without heat,loses its shape without heat
copper,Cu44,loses its shape without heat,loses its shape without heat,loses its shape without heat,loses its shape without heat,loses its shape without heat
table salt,Na13Cl13,bends but holds,bends but holds,bends but holds,rearranges,loses its order and sheds a piece
silver,Ag42,loses its shape without heat,loses its shape without heat,loses its shape without heat,loses its shape without heat,loses its shape without heat
gold,Au38,loses its shape without heat,loses its shape without heat,loses its shape without heat,loses its shape without heat,loses its shape without heat
copper chloride,Cu10Cl10,loses its shape without heat,loses its shape without heat,loses its shape without heat,loses its shape without heat,loses its shape without heat
zinc oxide,Zn10O10,bends but holds,bends but holds,bends but holds,rearranges,rearranges
germanium,Ge34H40,holds its shape,holds its shape,holds its shape,holds its shape,holds its shape
lithium fluoride,Li20F20,bends but holds,bends but holds,rearranges,loses its order,loses its order
silicon,H40Si28,holds its shape,holds its shape,holds its shape,holds its shape,holds its shape
silicon carbide,C19H40Si16,holds its shape,holds its shape,holds its shape,holds its shape,holds its shape
zinc sulfide,Zn10S10,bends but holds,bends but holds,bends but holds,bends but holds,loses its order
calcium oxide,Ca20O20,bends but holds,bends but holds,bends but holds,rearranges,loses its order


## Chair cut from gallium nitride, Ga10N10

Root-mean-square spreads of the atoms along three axes (Å): as cut 2.8 × 2.3 × 1.8, relaxed 4.1 × 2.2 × 1.0

Energy released: 12.7 eV, ±2%


## Dog cut from copper chloride, Cu12Cl12

Root-mean-square spreads of the atoms along three axes (Å): as cut 5.7 × 2.3 × 1.4, relaxed 2.7 × 2.0 × 1.5

Energy released: 16.2 eV, ±2%

As cut (Å):
Cu (-7.99, -0.01, 2.70); Cl (-6.64, -1.34, 1.34); Cl (-6.65, 1.32, -1.33); Cu (-5.33, -2.65, -2.65); Cu (-5.31, -0.01, 0.03); Cu (-5.30, 2.68, -2.65); Cl (-3.98, -1.34, -1.32); Cl (-3.96, 1.32, -3.98); Cu (-2.60, 0.02, -2.67); Cl (-1.31, 1.34, -1.37); Cu (0.01, -0.01, -0.01); Cl (1.31, -1.33, -1.29); Cu (2.65, -0.00, -2.66); Cl (4.00, -1.34, 1.29); Cl (3.97, 1.33, -1.30); Cu (5.32, -2.62, -2.64); Cu (5.32, 0.03, 0.01); Cu (5.29, 2.65, -2.68); Cl (6.65, -1.30, -1.36); Cl (6.66, 1.31, -3.98); Cl (6.63, 1.29, 1.35); Cu (7.98, 0.02, 2.67); Cl (9.27, 1.34, 3.97); Cu (10.60, -0.01, 5.32)

Relaxed (Å):
Cu (-1.29, 0.09, 2.77); Cl (-1.29, -1.78, 3.77); Cl (-1.33, 2.02, 1.82); Cu (-1.49, -2.04, -0.68); Cu (-0.72, -2.61, 1.89); Cu (-2.10, 0.72, 0.28); Cl (-0.21, -3.62, 0.07); Cl (-3.00, -0.58, -1.16); Cu (-0.06, 0.27, -2.39); Cl (-0.47, 2.29, -1.85); Cu (1.59, 2.81, -2.14); Cl (0.26, -1.75, -2.99); Cu (1.57, -2.24, -1.30); Cl (3.59, -2.60, -0.45); Cl (3.52, 3.44, -2.84); Cu (3.91, -1.51, -2.27); Cu (3.54, 2.54, -0.03); Cu (3.85, 1.38, -3.33); Cl (5.04, 1.02, -0.36); Cl (4.23, -0.55, -4.14); Cl (1.98, 3.88, 0.62); Cu (1.11, 1.88, 0.68); Cl (1.14, -0.33, 0.80); Cu (3.20, -0.08, 0.05)


## Dumbbell cut from copper, Cu30

Root-mean-square spreads of the atoms along three axes (Å): as cut 6.7 × 1.5 × 1.2, relaxed 2.6 × 1.7 × 1.5

Energy released: 12.9 eV, error not measured

As cut (Å):
Cu (-8.98, -1.80, 0.02); Cu (-8.93, -0.01, -1.81); Cu (-9.00, 0.02, 1.81); Cu (-7.20, -3.63, 0.03); Cu (-7.22, -1.82, -1.79); Cu (-7.24, -1.78, 1.75); Cu (-7.16, -0.03, 0.01); Cu (-5.38, -1.81, 0.01); Cu (-5.36, 0.02, -1.83); Cu (-5.37, -0.01, 1.78); Cu (-5.39, 1.78, -0.01); Cu (-3.61, -0.02, -0.01); Cu (-1.81, -1.79, 0.01); Cu (0.00, -0.02, 0.01); Cu (1.78, -1.78, 0.00); Cu (3.59, 0.01, -0.03); Cu (5.39, -1.80, -0.00); Cu (5.38, -0.01, -1.79); Cu (5.39, -0.01, 1.81); Cu (5.40, 1.79, 0.01); Cu (7.16, -3.60, -0.01); Cu (7.18, -1.76, -1.80); Cu (7.21, -1.80, 1.78); Cu (7.18, -0.03, 0.01); Cu (7.20, 1.79, -1.82); Cu (7.19, 1.84, 1.81); Cu (8.98, -1.82, 0.02); Cu (8.94, -0.03, -1.80); Cu (9.00, 0.04, 1.80); Cu (8.96, 1.76, 0.02)

Relaxed (Å):
Cu -2.53 -2.35 0.48
Cu -4.27 -1.31 -0.88
Cu -3.18 -0.06 0.86
Cu -0.67 -3.25 -0.76
Cu -2.19 -1.69 -2.06
Cu -0.92 -0.74 -0.35
Cu -2.88 0.64 -1.43
Cu 0.27 -1.57 -2.49
Cu -0.65 0.70 -2.33
Cu -1.48 1.64 0.37
Cu -1.65 2.82 -1.71
Cu 0.52 2.20 -0.74
Cu -1.11 -0.01 2.07
Cu 0.63 1.99 1.85
Cu -0.15 -2.21 1.51
Cu 1.03 -0.03 0.87
Cu 1.39 -2.12 -0.45
Cu 1.62 0.20 -1.56
Cu 0.95 -0.45 3.23
Cu 2.70 1.73 0.24
Cu 1.41 -4.07 0.88
Cu 3.08 -1.66 -2.12
Cu 2.29 -2.03 1.95
Cu 3.25 -0.65 0.09
Cu 4.09 0.70 -1.66
Cu 3.07 0.38 2.30
Cu 3.61 -3.05 0.10
Cu 5.30 -1.33 -0.73
Cu 4.73 -1.47 1.76
Cu 5.01 0.78 0.70